Conformers, computed (isolated molecules, atoms numbered as in the SMILES, hydrogens last, machine-learned potential, ±0.4 kJ/mol)

**C=C[C@@H](OC/C=C/CC)c1ccc(OC)cc1**

| conformer | shape | ΔE (kJ/mol) |
| --- | --- | --- |
| 1 | C1-C2-C3-O4 -1°; C2-C3-O4-C5 -175°; C3-O4-C5-C6 66°; O4-C5-C6-C7 -121°; C6-C7-C8-C9 1° | 0.0 |
| 2 | C1-C2-C3-O4 124°; C2-C3-O4-C5 -175°; C3-O4-C5-C6 65°; O4-C5-C6-C7 -120°; C6-C7-C8-C9 119° | 1.7 |
| 3 | C1-C2-C3-O4 124°; C2-C3-O4-C5 -173°; C3-O4-C5-C6 67°; O4-C5-C6-C7 -119°; C6-C7-C8-C9 0° | 2.4 |
| 4 | C1-C2-C3-O4 2°; C2-C3-O4-C5 -164°; C3-O4-C5-C6 80°; O4-C5-C6-C7 8°; C6-C7-C8-C9 118° | 2.7 |
| 5 | C1-C2-C3-O4 125°; C2-C3-O4-C5 -169°; C3-O4-C5-C6 177°; O4-C5-C6-C7 125°; C6-C7-C8-C9 2° | 5.4 |

**C=C[C@@H](OC/C=C\CC)c1ccc([N+](=O)[O-])cc1**

| conformer | shape | ΔE (kJ/mol) |
| --- | --- | --- |
| 1 | C1-C2-C3-O4 0°; C2-C3-O4-C5 -173°; C3-O4-C5-C6 64°; O4-C5-C6-C7 -125°; C6-C7-C8-C9 -111° | 0.0 |
| 2 | C1-C2-C3-O4 123°; C2-C3-O4-C5 -72°; C3-O4-C5-C6 -71°; O4-C5-C6-C7 123°; C6-C7-C8-C9 112° | 0.5 |
| 3 | C1-C2-C3-O4 0°; C2-C3-O4-C5 -164°; C3-O4-C5-C6 -84°; O4-C5-C6-C7 124°; C6-C7-C8-C9 113° | 6.8 |
| 4 | C1-C2-C3-O4 -10°; C2-C3-O4-C5 -80°; C3-O4-C5-C6 -72°; O4-C5-C6-C7 111°; C6-C7-C8-C9 109° | 6.9 |